## Bonds broken and formed (computed, gas phase, 298.15 K, bond dissociation enthalpies in kcal/mol, ±0.5 kcal/mol)

C#CCC(N)CC(C)(C)C + chloromethane, CCl -> CCC(C)(C)C + C#CCC(N)Cl
Broken: C-C in C#CCC(N)CC(C)(C)C 81.8, C-Cl in chloromethane, CCl 83.6
Formed: C-C in CCC(C)(C)C 89.2, C-Cl in C#CCC(N)Cl 82.2
ΔH = 165.4 - 171.4 = -6.0 kcal/mol

C#CCC(N)CC=C + chlorine, ClCl -> C#CCC(N)Cl + C=CCCl
Broken: C-C in C#CCC(N)CC=C 69.7, Cl-Cl in chlorine, ClCl 57.8
Formed: C-Cl in C#CCC(N)Cl 82.2, C-Cl in C=CCCl 69.4
ΔH = 127.5 - 151.6 = -24.1 kcal/mol